## Calculated geometry (isolated molecules, Å, at the energy minimum)

### CS[C@@H]1NC[C@H]2[C@@H](CN)CCCC[C@@]2(F)N1, C11H22FN3S

38
CS[C@@H]1NC[C@H]2[C@@H](CN)CCCC[C@@]2(F)N1 C11H22FN3S
C 1.301 0.844 -4.126
S 0.381 2.038 -3.145
C -0.666 0.856 -2.154
N -1.413 1.583 -1.163
C -0.561 2.049 -0.066
C 0.083 0.871 0.670
C -0.844 0.156 1.681
C -1.829 -0.888 1.146
N -3.041 -0.252 0.631
C -0.032 -0.383 2.868
C 0.879 -1.576 2.603
C 1.944 -1.355 1.531
C 1.372 -1.336 0.118
C 0.816 -0.000 -0.356
F 1.975 0.765 -0.703
N 0.018 -0.230 -1.509
H 1.783 1.388 -4.933
H 2.063 0.355 -3.522
H 0.631 0.103 -4.564
H -1.354 0.416 -2.876
H -1.881 2.365 -1.602
H 0.234 2.707 -0.431
H -1.185 2.611 0.627
H 0.882 1.313 1.269
H -1.477 0.947 2.096
H -2.123 -1.523 1.986
H -1.343 -1.534 0.410
H -3.694 -0.959 0.320
H -2.793 0.310 -0.177
H -0.736 -0.655 3.658
H 0.576 0.436 3.265
H 0.278 -2.447 2.323
H 1.372 -1.835 3.543
H 2.666 -2.171 1.591
H 2.503 -0.436 1.725
H 2.150 -1.594 -0.604
H 0.593 -2.092 0.037
H 0.472 -0.846 -2.167

Rotational constants (GHz): 0.790, 0.372, 0.301

### CS[C@@H]1NC[C@@H]2C[C@@H](/C=C/c3cnc(NC(C)=O)nn3)CC[C@H]21, C16H23N5OS

46
CS[C@@H]1NC[C@@H]2C[C@@H](/C=C/c3cnc(NC(C)=O)nn3)CC[C@H]21 C16H23N5OS
C 3.875 4.164 -1.960
S 3.914 2.444 -2.501
C 3.022 1.681 -1.128
N 3.804 1.543 0.117
C 3.920 0.112 0.446
C 2.643 -0.450 -0.148
C 2.502 -1.946 -0.336
C 1.169 -2.251 -1.049
C 0.025 -2.052 -0.094
C -1.117 -1.400 -0.339
C -2.208 -1.227 0.617
C -2.314 -1.909 1.845
N -3.303 -1.682 2.676
C -4.198 -0.763 2.255
N -5.213 -0.528 3.154
C -6.293 0.353 3.156
C -6.492 1.281 1.998
O -7.032 0.327 4.117
N -4.176 -0.126 1.091
N -3.159 -0.365 0.265
C 1.049 -1.461 -2.360
C 1.286 0.046 -2.202
C 2.608 0.259 -1.496
H 4.385 4.751 -2.720
H 2.847 4.510 -1.873
H 4.389 4.293 -1.010
H 2.142 2.304 -0.942
H 4.710 1.978 0.015
H 4.788 -0.368 -0.025
H 3.994 -0.024 1.524
H 1.801 -0.081 0.450
H 2.542 -2.478 0.618
H 3.331 -2.315 -0.947
H 1.175 -3.317 -1.303
H 0.177 -2.498 0.885
H -1.294 -0.919 -1.292
H -1.588 -2.655 2.140
H -5.159 -1.090 3.991
H -5.613 1.903 1.846
H -6.633 0.720 1.078
H -7.362 1.889 2.218
H 1.799 -1.853 -3.051
H 0.079 -1.652 -2.821
H 0.488 0.505 -1.613
H 1.282 0.525 -3.183
H 3.410 -0.178 -2.108

Rotational constants (GHz): 0.443, 0.082, 0.076

### CS[C@@H]1NC[C@@H]2C[C@H](/C=C\c3cnc(NC(C)=O)nn3)CC[C@H]21, C16H23N5OS

46
CS[C@@H]1NC[C@@H]2C[C@H](/C=C\c3cnc(NC(C)=O)nn3)CC[C@H]21 C16H23N5OS
C 3.051 3.016 -4.582
S 3.909 2.862 -3.007
C 3.214 1.297 -2.418
N 3.405 0.191 -3.356
C 2.280 -0.761 -3.230
C 1.451 -0.220 -2.071
C -0.036 -0.512 -2.029
C -0.671 0.240 -0.847
C -2.150 0.008 -0.828
C -2.921 -0.379 0.198
C -2.498 -0.627 1.579
C -1.489 0.087 2.251
N -1.147 -0.200 3.488
C -1.844 -1.206 4.048
N -1.437 -1.521 5.324
C -1.859 -2.479 6.247
C -2.973 -3.412 5.888
O -1.289 -2.510 7.316
N -2.862 -1.857 3.493
N -3.188 -1.555 2.241
C -0.354 1.744 -0.912
C 1.147 2.028 -0.997
C 1.713 1.276 -2.180
H 3.598 3.748 -5.170
H 2.027 3.356 -4.454
H 3.075 2.053 -5.088
H 3.730 1.147 -1.461
H 4.306 -0.246 -3.242
H 1.690 -0.762 -4.150
H 2.634 -1.777 -3.060
H 1.902 -0.563 -1.131
H -0.235 -1.581 -1.932
H -0.500 -0.178 -2.963
H -0.224 -0.165 0.066
H -2.646 0.146 -1.785
H -3.969 -0.580 0.018
H -0.983 0.921 1.783
H -0.679 -0.950 5.665
H -2.731 -3.975 4.990
H -3.120 -4.076 6.732
H -3.882 -2.859 5.667
H -0.849 2.163 -1.794
H -0.792 2.248 -0.048
H 1.642 1.691 -0.080
H 1.330 3.099 -1.089
H 1.221 1.631 -3.094

Rotational constants (GHz): 0.557, 0.077, 0.074